A relaxed molecule: calculated positions (Å); atoms in the order of the SMILES, hydrogens last

{"atoms": ["O", "C", "C", "C", "N", "O", "O", "O", "C", "C", "C", "C", "C", "C", "C", "C", "H", "H", "H", "H", "H", "H", "H", "H", "H", "H", "H"],
 "positions": [[0.389, 1.99, 1.893], [0.962, 1.007, 2.28], [1.322, 0.803, 3.718], [0.692, 0.025, 4.588], [-0.45, -0.794, 4.212], [-0.859, -1.564, 5.069], [-0.92, -0.664, 3.091], [1.446, 0.029, 1.519], [1.14, 0.137, 0.111], [-0.273, -0.342, -0.182], [-0.533, -0.256, -1.661], [-0.381, -1.371, -2.483], [-0.573, -1.273, -3.857], [-0.917, -0.052, -4.426], [-1.071, 1.067, -3.615], [-0.879, 0.965, -2.242], [2.154, 1.391, 4.078], [0.95, -0.088, 5.627], [1.878, -0.494, -0.378], [1.273, 1.17, -0.203], [-0.383, -1.369, 0.169], [-0.978, 0.276, 0.37], [-0.119, -2.324, -2.041], [-0.457, -2.149, -4.479], [-1.067, 0.025, -5.494], [-1.342, 2.018, -4.051], [-1.004, 1.836, -1.612]]}

Bonds of each atom but hydrogen, with their lengths:
O1: C2 1.202
C2: O1 1.202, C3 1.496, O8 1.330
C3: C2 1.496, C4 1.326, H17 1.081
C4: C3 1.326, N5 1.455, H18 1.077
N5: C4 1.455, O6 1.223, O7 1.222
O6: N5 1.223
O7: N5 1.222
O8: C2 1.330, C9 1.445
C9: O8 1.445, C10 1.520, H19 1.087, H20 1.088
C10: C9 1.520, C11 1.504, H21 1.091, H22 1.088
C11: C10 1.504, C12 1.394, C16 1.396
C12: C11 1.394, C13 1.391, H23 1.083
C13: C12 1.391, C14 1.390, H24 1.081
C14: C13 1.390, C15 1.391, H25 1.081
C15: C14 1.391, C16 1.390, H26 1.081
C16: C11 1.396, C15 1.390, H27 1.082

Double bonds: O1=C2, C3=C4, N5=O6
Aromatic bonds: C11:C12, C11:C16, C12:C13, C13:C14, C14:C15, C15:C16

C3=C4 Z: C2 and N5 on the same side

SMILES: O=C(/C=C\[N+](=O)[O-])OCCc1ccccc1